**Computed conformers (isolated molecules, atoms numbered as in the SMILES, hydrogens last, ±0.4 kJ/mol)**

CS(=O)(=O)[C@]1(OC(=O)c2ccccc2B(O)O)CSCC[C@@H]1CN

| conformer | shape | ΔE (kJ/mol) |
| --- | --- | --- |
| 1 | C1-S2-C5-O6 104°; S2-C5-O6-C7 -67°; C5-O6-C7-O8 5°; O6-C7-C9-C10 -152°; C13-C14-B15-O16 -115°; S2 on C5 axial; O6 on C5 equatorial; C23 on C22 equatorial | 0.0 |
| 2 | C1-S2-C5-O6 67°; S2-C5-O6-C7 -179°; C5-O6-C7-O8 -2°; O6-C7-C9-C10 -161°; C13-C14-B15-O16 -103°; S2 on C5 axial; O6 on C5 equatorial; C23 on C22 equatorial; hydrogen bond O16-H···O4 2.25 Å; hydrogen bond N24-H···O4 2.18 Å | 1.1 |
| 3 | C1-S2-C5-O6 104°; S2-C5-O6-C7 -67°; C5-O6-C7-O8 4°; O6-C7-C9-C10 -174°; C13-C14-B15-O16 -98°; S2 on C5 axial; O6 on C5 equatorial; C23 on C22 equatorial | 11.5 |
| 4 | C1-S2-C5-O6 -31°; S2-C5-O6-C7 -179°; C5-O6-C7-O8 0°; O6-C7-C9-C10 44°; C13-C14-B15-O16 -132°; S2 on C5 axial; O6 on C5 equatorial; C23 on C22 equatorial | 13.4 |
| 5 | C1-S2-C5-O6 -26°; S2-C5-O6-C7 -174°; C5-O6-C7-O8 3°; O6-C7-C9-C10 8°; C13-C14-B15-O16 -92°; S2 on C5 axial; O6 on C5 equatorial; C23 on C22 equatorial | 16.1 |

CCC#C[C@@H]1C[C@H](O[C@H](C)C(=O)OC)C1

| conformer | shape | ΔE (kJ/mol) |
| --- | --- | --- |
| 1 | C6-C7-O8-C9 73°; C7-O8-C9-C10 -170°; O8-C9-C11-O12 16°; C9-C11-O13-C14 -177° | 0.0 |
| 2 | C6-C7-O8-C9 175°; C7-O8-C9-C10 -171°; O8-C9-C11-O12 -128°; C9-C11-O13-C14 -179° | 1.1 |
| 3 | C6-C7-O8-C9 172°; C7-O8-C9-C10 -172°; O8-C9-C11-O12 -128°; C9-C11-O13-C14 -179° | 1.2 |
| 4 | C6-C7-O8-C9 174°; C7-O8-C9-C10 -171°; O8-C9-C11-O12 -128°; C9-C11-O13-C14 -179° | 1.3 |
| 5 | C6-C7-O8-C9 172°; C7-O8-C9-C10 -172°; O8-C9-C11-O12 -129°; C9-C11-O13-C14 -178° | 1.3 |

O=Cc1cnnc([C@H](CCCO/C=N/O)OB(O)c2nnsn2)n1

| conformer | shape | ΔE (kJ/mol) |
| --- | --- | --- |
| 1 | O1-C2-C3-C4 0°; N6-C7-C8-C9 117°; C7-C8-C9-C10 -51°; C8-C9-C10-C11 -59°; C9-C10-C11-O12 -171° | 0.0 |
| 2 | O1-C2-C3-C4 -1°; N6-C7-C8-C9 5°; C7-C8-C9-C10 71°; C8-C9-C10-C11 175°; C9-C10-C11-O12 63° | 3.2 |
| 3 | O1-C2-C3-C4 0°; N6-C7-C8-C9 -109°; C7-C8-C9-C10 69°; C8-C9-C10-C11 72°; C9-C10-C11-O12 63° | 13.1 |
| 4 | O1-C2-C3-C4 2°; N6-C7-C8-C9 -94°; C7-C8-C9-C10 58°; C8-C9-C10-C11 -94°; C9-C10-C11-O12 175° | 17.0 |